## Geometry (calculated, isolated molecules, Å, at the energy minimum)

18
C5H9NO2S
O -2.446 -1.486 -0.312
S 1.453 -0.979 0.701
H -0.461 -1.847 1.736
H -1.635 0.346 -1.048
C -1.028 -1.642 -0.315
H -0.767 -0.187 1.224
C 1.492 0.372 -0.495
H -0.682 -2.599 -0.692
N 1.147 2.051 1.232
H 2.549 0.569 -0.679
H 0.668 2.848 1.608
C -0.335 -1.140 0.917
O 0.081 2.281 -0.753
H 1.589 1.400 1.857
H -1.800 -1.009 -2.280
C -1.675 -0.718 -1.245
H 1.025 0.084 -1.433
C 0.824 1.654 -0.022

Structure: NC(=O)CSC[C@@H]1CO1

16
C4H8ClNOS
O 2.279 0.301 -1.385
Cl -2.569 0.703 -0.613
H -0.506 -1.150 -1.526
C -0.875 0.329 1.502
H 1.837 -0.325 1.005
C 1.340 -0.400 -1.058
H -1.755 0.187 2.128
H -0.358 1.422 -0.305
S -0.354 -1.334 1.033
C 1.275 -0.985 0.347
H -1.493 2.248 0.771
C -1.198 1.282 0.369
H 0.332 -0.342 -2.810
H 1.793 -1.944 0.321
H -0.091 0.773 2.119
N 0.344 -0.764 -1.899

Structure: NC(=O)CSCCCl

16
C4H8FNOS
C 0.363 0.803 -1.529
C 0.320 -0.951 1.284
F -0.949 0.795 -1.976
H 1.926 -0.581 -1.095
H 0.955 1.359 -2.256
H -2.155 1.317 1.304
O 0.042 1.095 2.464
H 0.073 -1.709 2.027
H 0.388 1.328 -0.576
H -1.920 -0.084 0.311
H 0.844 -1.095 -2.390
N -1.668 0.459 1.119
C 0.883 -0.611 -1.415
C -0.440 0.314 1.665
H 1.383 -0.737 1.377
S -0.043 -1.701 -0.313

Structure: NC(=O)CSCCF

13
C3H6FNOS
O 0.069 -1.395 -2.106
C 0.869 1.412 1.108
C -0.391 -0.914 -1.090
H 1.856 1.136 0.744
C 0.333 -1.140 0.232
S -0.035 -0.038 1.613
H 0.946 2.060 1.978
F 0.231 2.115 0.100
H -2.001 -0.024 -1.912
H -1.778 0.316 -0.232
H 0.070 -2.141 0.574
H 1.401 -1.136 0.026
N -1.569 -0.251 -1.035

Structure: NC(=O)CSCF

20
C7H9NOS2
H -1.561 1.090 -2.677
H -2.155 -1.439 0.374
H -0.139 0.009 3.297
H 3.000 -0.145 0.039
H 2.142 1.303 0.561
C 0.083 1.016 -1.194
H -0.808 -1.304 -3.453
S 1.538 -0.656 1.801
C 1.053 0.126 -0.826
C -1.235 -0.029 1.483
S 0.966 -1.306 -1.778
O -2.103 0.821 1.423
C -0.376 -0.712 -2.664
C 0.050 0.255 2.251
C -0.740 0.536 -2.250
H -0.053 1.972 -0.709
N -1.368 -1.277 0.977
H 0.233 1.327 2.196
H -0.543 -1.839 0.851
C 2.019 0.253 0.299

Structure: NC(=O)CSCc1cccs1

18
C4H10N2OS
H 2.428 -0.826 -2.518
C 1.032 0.296 -1.532
H 1.173 1.180 -2.156
C -0.033 -0.766 1.370
H -2.422 0.197 1.387
S -0.876 -1.221 -0.158
H -0.222 -1.587 2.062
H 1.610 0.460 -0.615
H -0.782 1.114 -0.692
H -1.023 0.071 -2.102
O 0.290 1.267 2.573
H 1.301 -1.710 -1.742
H -2.181 1.607 2.378
C -0.501 0.526 2.021
H 1.041 -0.688 1.227
N 1.443 -0.875 -2.297
N -1.836 0.751 1.985
C -0.443 0.205 -1.190

Structure: NCCSCC(N)=O